# Conformers of NC(=O)[C@@H](C=O)c1ccccc1, calculated (gas phase, atoms numbered as in the SMILES, hydrogens last, ±0.4 kJ/mol)

conformer  shape                                                                                                   ΔE (kJ/mol)
1          H13-N1-C2-O3 -166°; N1-C2-C4-C5 -29°; C2-C4-C5-O6 20°; C2-C4-C7-C8 98°; hydrogen bond N1-H···O6 1.99 Å  0.00
2          H13-N1-C2-O3 2°; N1-C2-C4-C5 -128°; C2-C4-C5-O6 138°; C2-C4-C7-C8 104°                                  2.36
3          H13-N1-C2-O3 -6°; N1-C2-C4-C5 140°; C2-C4-C5-O6 -128°; C2-C4-C7-C8 -45°                                 3.28
4          H13-N1-C2-O3 164°; N1-C2-C4-C5 60°; C2-C4-C5-O6 -65°; C2-C4-C7-C8 123°; hydrogen bond N1-H···O6 2.18 Å  3.46